Conformers, computed (gas phase, atoms numbered as in the SMILES, hydrogens last, ±0.1 kcal/mol):

CC(=O)N(Cc1cnnc(/C=N\O)c1)c1nnon1:

conformer,shape,energy above the lowest (kcal/mol)
1,C1-C2-N4-C5 -178°; C2-N4-C5-C6 -91°; N4-C5-C6-C7 80°; N9-C10-C11-N12 0°; C11-N12-O13-H27 0°; hydrogen bond O13-H···N9 1.74 Å,0.00
2,C1-C2-N4-C5 -178°; C2-N4-C5-C6 -89°; N4-C5-C6-C7 -100°; N9-C10-C11-N12 0°; C11-N12-O13-H27 0°; hydrogen bond O13-H···N9 1.74 Å,0.03
3,C1-C2-N4-C5 178°; C2-N4-C5-C6 92°; N4-C5-C6-C7 -81°; N9-C10-C11-N12 173°; C11-N12-O13-H27 -178°,0.25
4,C1-C2-N4-C5 -176°; C2-N4-C5-C6 -97°; N4-C5-C6-C7 -110°; N9-C10-C11-N12 177°; C11-N12-O13-H27 180°,0.50

CC(=O)c1ccc(C(=O)Oc2ccccc2)cc1[Si](C)(C)C:

conformer,shape,energy above the lowest (kcal/mol)
1,C1-C2-C4-C5 3°; C6-C7-C8-O9 -2°; C7-C8-O10-C11 179°; C8-O10-C11-C12 -65°; C17-C18-Si19-C20 -116°,0.00
2,C1-C2-C4-C5 -2°; C6-C7-C8-O9 -179°; C7-C8-O10-C11 -180°; C8-O10-C11-C12 61°; C17-C18-Si19-C20 -113°,0.17